## Calculated interaction energies of N/C=N/O and ClC(Cl)Cl, H···Cl (isolated molecules, molecules kept rigid in the shapes that they have in contact, zero with the same shapes far apart, ±0.004 eV)

{"distance_angstrom": 2.25, "energy_ev": -0.110}
{"distance_angstrom": 2.45, "energy_ev": -0.233}
{"distance_angstrom": 2.65, "energy_ev": -0.260}
{"distance_angstrom": 2.85, "energy_ev": -0.245}
{"distance_angstrom": 3.05, "energy_ev": -0.213}
{"distance_angstrom": 3.35, "energy_ev": -0.161}
{"distance_angstrom": 3.65, "energy_ev": -0.118}
{"distance_angstrom": 4.15, "energy_ev": -0.069}
{"distance_angstrom": 4.65, "energy_ev": -0.041}
{"distance_angstrom": 5.65, "energy_ev": -0.017}
{"distance_angstrom": 6.65, "energy_ev": -0.008}
{"distance_angstrom": 8.65, "energy_ev": -0.002}